Calculated bonds broken and formed (gas phase, 298.15 K, bond dissociation enthalpies in kcal/mol, machine-learned potential, ±0.5 kcal/mol)

O=CCCC(=O)CCl + F → O=CCCC(=O)CF + Cl; broken C-Cl in O=CCCC(=O)CCl 76.9, F-H in F 136.3; formed C-F in O=CCCC(=O)CF 104.6, Cl-H in Cl 103.0; ΔH 213.2 - 207.6 = 5.6 kcal/mol